## Computed bond strengths of CC(=O)OC1CCCCC1Cc1ccccc1 (gas phase, 298.15 K, ±0.6 kcal/mol)

{"bond": "C-C", "radicals_formed": "CC(=O)OC1[CH]CCCC1 + benzyl radical ([CH2]c1ccccc1)", "bond_dissociation_enthalpy_kcal_per_mol": 78.5}
{"bond": "C-H", "radicals_formed": "CC(=O)OC1CCCCC1[CH]c1ccccc1 + hydrogen atom ([H])", "bond_dissociation_enthalpy_kcal_per_mol": 88.6}
{"bond": "C-O", "radicals_formed": "CC([O])=O + [CH]1CCCCC1Cc1ccccc1", "bond_dissociation_enthalpy_kcal_per_mol": 91.2}
{"bond": "C-C", "radicals_formed": "methyl radical ([CH3]) + O=[C]OC1CCCCC1Cc1ccccc1", "bond_dissociation_enthalpy_kcal_per_mol": 93.2}
{"bond": "C-H", "radicals_formed": "CC(=O)OC1CCCC[C]1Cc1ccccc1 + hydrogen atom ([H])", "bond_dissociation_enthalpy_kcal_per_mol": 97.5}
{"bond": "C-H", "radicals_formed": "[CH2]C(=O)OC1CCCCC1Cc1ccccc1 + hydrogen atom ([H])", "bond_dissociation_enthalpy_kcal_per_mol": 98.5}
{"bond": "C-H", "radicals_formed": "CC(=O)OC1C[CH]CCC1Cc1ccccc1 + hydrogen atom ([H])", "bond_dissociation_enthalpy_kcal_per_mol": 99.2}
{"bond": "C-H", "radicals_formed": "CC(=O)OC1CCC[CH]C1Cc1ccccc1 + hydrogen atom ([H])", "bond_dissociation_enthalpy_kcal_per_mol": 99.3}
{"bond": "C-H", "radicals_formed": "CC(=O)OC1CC[CH]CC1Cc1ccccc1 + hydrogen atom ([H])", "bond_dissociation_enthalpy_kcal_per_mol": 99.4}
{"bond": "C-H", "radicals_formed": "CC(=O)OC1[CH]CCCC1Cc1ccccc1 + hydrogen atom ([H])", "bond_dissociation_enthalpy_kcal_per_mol": 99.8}
{"bond": "C-H", "radicals_formed": "CC(=O)O[C]1CCCCC1Cc1ccccc1 + hydrogen atom ([H])", "bond_dissociation_enthalpy_kcal_per_mol": 100.0}
{"bond": "C-O", "radicals_formed": "acetyl radical (C[C]=O) + [O]C1CCCCC1Cc1ccccc1", "bond_dissociation_enthalpy_kcal_per_mol": 100.4}
{"bond": "C-C", "radicals_formed": "[CH2]C1CCCCC1OC(C)=O + phenyl radical ([c]1ccccc1)", "bond_dissociation_enthalpy_kcal_per_mol": 103.6}
{"bond": "C-H", "radicals_formed": "CC(=O)OC1CCCCC1Cc1[c]cccc1 + hydrogen atom ([H])", "bond_dissociation_enthalpy_kcal_per_mol": 112.4}
{"bond": "C-H", "radicals_formed": "CC(=O)OC1CCCCC1Cc1c[c]ccc1 + hydrogen atom ([H])", "bond_dissociation_enthalpy_kcal_per_mol": 112.4}
{"bond": "C-H", "radicals_formed": "CC(=O)OC1CCCCC1Cc1cc[c]cc1 + hydrogen atom ([H])", "bond_dissociation_enthalpy_kcal_per_mol": 112.9}